Calculated enthalpies of homolysis of C=C(C(=O)NC(N)=O)c1nocc1F (gas phase, 298.15 K, from a machine-learned potential, ±2 kJ/mol)

| bond | radicals formed | enthalpy of homolysis (kJ/mol) |
| --- | --- | --- |
| C-C | C=[C]c1nocc1F + NC(=O)N[C]=O | 407.8 |
| C-N | C=C([C]=O)c1nocc1F + [NH]C(N)=O | 437.8 |
| C-N | C=C(C([NH])=O)c1nocc1F + N[C]=O | 442.8 |
| C-N | C=C(C(=O)N[C]=O)c1nocc1F + [NH2] (amino radical) | 439.6 |
| C-C | C=[C]C(=O)NC(N)=O + Fc1[c]noc1 | 510.8 |
| C-F | C=C(C(=O)NC(N)=O)c1[c]con1 + [F] (fluorine atom) | 524.6 |
| C-H | [CH]=C(C(=O)NC(N)=O)c1nocc1F + [H] (hydrogen atom) | 475.8 |
| N-H | C=C(C(=O)[N]C(N)=O)c1nocc1F + [H] (hydrogen atom) | 498.8 |
| N-H | C=C(C(=O)NC([NH])=O)c1nocc1F + [H] (hydrogen atom) | 484.2 |
| C-H | C=C(C(=O)NC(N)=O)c1no[c]c1F + [H] (hydrogen atom) | 508.0 |